**Computed reaction energies (gas phase, 298.15 K, ±0.9 kcal/mol)**

| reaction | reaction enthalpy (kcal/mol) |
| --- | --- |
| NC(=O)C1CCCC(S(=O)(=O)Nc2cccnn2)SC1 + ClCl ⇌ NC(=O)C1CCC(Cl)C(S(=O)(=O)Nc2cccnn2)SC1 + Cl | -27.0 |
| ONC1CCCSCC1 + ClCl ⇌ ONC1CCSCC(Cl)C1 + Cl | -30.0 |